## Electron affinities of radicals (computed, gas phase, 298.15 K, from a machine-learned potential, ±0.02 eV)

radical,anion,electron affinity (eV)
[NH]C(=O)C1CCC(S)CC1O,[NH-]C(=O)C1CCC(S)CC1O,3.516
NC(=O)[C]1CCC(S)CC1O,NC(=O)[C-]1CCC(S)CC1O,2.000
NC(=O)C1CCC([S])CC1O,NC(=O)C1CCC([S-])CC1O,2.850
NC(=O)C1CCC(S)CC1[O],NC(=O)C1CCC(S)CC1[O-],3.111
NC(=O)[C]1CCC(c2ccccc2)CC1S,NC(=O)[C-]1CCC(c2ccccc2)CC1S,1.828
NC(=O)C1CCC(c2ccccc2)CC1[S],NC(=O)C1CCC(c2ccccc2)CC1[S-],2.814
[NH]C1CCC(C(F)(F)F)C(N)C1,[NH-]C1CCC(C(F)(F)F)C(N)C1,1.411
[NH]C1CC(N)CCC1C(F)(F)F,[NH-]C1CC(N)CCC1C(F)(F)F,1.360
[NH]C1CCC(O)CC1C=O,[NH-]C1CCC(O)CC1C=O,1.421
NC1CCC([O])CC1C=O,NC1CCC([O-])CC1C=O,2.384
NC1CCC(O)C[C]1C=O,NC1CCC(O)C[C-]1C=O,2.136
[NH]CC1CC(C2CC2)CCC1Cc1ccccc1,[NH-]CC1CC(C2CC2)CCC1Cc1ccccc1,1.088
NCC1CC(Cc2ccccc2)CC[C]1C=O,NCC1CC(Cc2ccccc2)CC[C-]1C=O,1.864
[NH]CC1CCC(C=O)C(CO)C1,[NH-]CC1CCC(C=O)C(CO)C1,1.322
NCC1CC[C](C=O)C(CO)C1,NCC1CC[C-](C=O)C(CO)C1,2.034
[NH]CC1CCC(CO)CC1Br,[NH-]CC1CCC(CO)CC1Br,1.171
NCC1CCC(C[O])CC1Br,NCC1CCC(C[O-])CC1Br,2.112